# Computed reaction enthalpies from bond strengths (gas phase, 298.15 K, bond dissociation enthalpies in kcal/mol, machine-learned potential, ±0.5 kcal/mol)

O=C=NCc1cccs1 + chloromethane (CCl) → methane (C) + O=C=NC(Cl)c1cccs1; broken H-C in O=C=NCc1cccs1 80.0, C-Cl in chloromethane (CCl) 83.6; formed H-C in methane (C) 104.7, C-Cl in O=C=NC(Cl)c1cccs1 62.4; ΔH 163.6 - 167.1 = -3.5 kcal/mol

COC(C)n1ccnc1 + hydrogen ([H][H]) → methane (C) + CC(O)n1ccnc1; broken C-O in COC(C)n1ccnc1 87.2, H-H in hydrogen ([H][H]) 104.1; formed C-H in methane (C) 104.7, O-H in CC(O)n1ccnc1 108.0; ΔH 191.3 - 212.7 = -21.4 kcal/mol